# Heats of reaction, computed (gas phase, 298.15 K, ±3 kJ/mol)

reaction: type | ΔH (kJ/mol) | Gibbs energy of reaction (kJ/mol)
CC(=O)Nc1nccc(C=CBr)n1 + hydrogen ([H][H]) -> CC(=O)Nc1nccc(CCBr)n1: hydrogenation of the C=C bond | -122.8 | -84.7
CC(=O)Nc1nccc(C=CBr)n1 + methane (C) -> ethane (CC) + O=CNc1nccc(C=CBr)n1: exchange of groups with methane | 29.9 | 25.2
CC(=O)Nc1nccc(C=CBr)n1 + nitric acid (O[N+](=O)[O-]) -> CC(=O)Nc1ncc([N+](=O)[O-])c(C=CBr)n1 + water (O): nitration of the aromatic ring with nitric acid | -97.9 | -91.3
CC(=O)Nc1nccc(C=CBr)n1 + water (O) -> acetic acid (CC(=O)O) + Nc1nccc(C=CBr)n1: hydrolysis of the C(=O)-N bond | -11.8 | -20.4
CC(=O)Nc1nccc(C=CBr)n1 + chlorine (ClCl) -> O=C(CCl)Nc1nccc(C=CBr)n1 + hydrogen chloride (Cl): chlorination of a saturated carbon | -100.5 | -95.3
CC(=O)Nc1nccc(C=CBr)n1 + hydrogen chloride (Cl) -> CC(=O)Nc1nccc(C(Cl)CBr)n1: addition of hydrogen chloride to the C=C bond | -54.5 | -6.9
CC(=O)Nc1nccc(C=CBr)n1 + water (O) -> CC(=O)Nc1nccc(CC(O)Br)n1: addition of water to the C=C bond | -61.6 | -10.2
CC(=O)Nc1nccc(C=CBr)n1 + chlorine (ClCl) -> CC(=O)Nc1nc(Cl)cc(C=CBr)n1 + hydrogen chloride (Cl): chlorination of the aromatic ring | -127.8 | -125.3
CC(=O)Nc1ncn[nH]1 + chlorine (ClCl) -> O=C(CCl)Nc1ncn[nH]1 + hydrogen chloride (Cl): chlorination of a saturated carbon | -106.5 | -102.3
CC(=O)Nc1ncn[nH]1 + water (O) -> acetic acid (CC(=O)O) + Nc1ncn[nH]1: hydrolysis of the C(=O)-N bond | 21.6 | 14.6
CC(=O)Nc1ncn[nH]1 + methane (C) -> ethane (CC) + O=CNc1ncn[nH]1: exchange of groups with methane | 40.7 | 40.1
CC(=O)Nc1ncn[nH]1 + chlorine (ClCl) -> CC(=O)Nc1nc(Cl)n[nH]1 + hydrogen chloride (Cl): chlorination of the aromatic ring | -112.0 | -109.9
CC(=O)Nc1ncn[nH]1 + nitric acid (O[N+](=O)[O-]) -> CC(=O)Nc1nc([N+](=O)[O-])n[nH]1 + water (O): nitration of the aromatic ring with nitric acid | -93.1 | -88.0
CC(=O)Nc1ncnc2ccccc12 + chlorine (ClCl) -> CC(=O)Nc1ncnc2c(Cl)cccc12 + hydrogen chloride (Cl): chlorination of the aromatic ring | -111.9 | -109.0
CC(=O)Nc1ncnc2ccccc12 + nitric acid (O[N+](=O)[O-]) -> CC(=O)Nc1ncnc2cccc([N+](=O)[O-])c12 + water (O): nitration of the aromatic ring with nitric acid | -93.4 | -85.8
CC(=O)Nc1ncnc2ccccc12 + chlorine (ClCl) -> CC(=O)Nc1ncnc2ccc(Cl)cc12 + hydrogen chloride (Cl): chlorination of the aromatic ring | -118.8 | -116.7
CC(=O)Nc1ncnc2ccccc12 + nitric acid (O[N+](=O)[O-]) -> CC(=O)Nc1ncnc2c([N+](=O)[O-])cccc12 + water (O): nitration of the aromatic ring with nitric acid | -93.7 | -88.4
CC(=O)Nc1ncnc2ccccc12 + chlorine (ClCl) -> O=C(CCl)Nc1ncnc2ccccc12 + hydrogen chloride (Cl): chlorination of a saturated carbon | -102.0 | -99.0
CC(=O)Nc1ncnc2ccccc12 + water (O) -> acetic acid (CC(=O)O) + Nc1ncnc2ccccc12: hydrolysis of the C(=O)-N bond | -15.0 | -22.9
CC(=O)Nc1ncnc2ccccc12 + methane (C) -> ethane (CC) + O=CNc1ncnc2ccccc12: exchange of groups with methane | 30.7 | 25.9